Calculated reaction enthalpies from bond strengths (gas phase, 298.15 K, bond dissociation enthalpies in kJ/mol, from a machine-learned potential, ±2 kJ/mol):

CP(C)c1conn1 + [H][H] → CPC + c1conn1; broken P-C in CP(C)c1conn1 406, H-H in [H][H] 435; formed P-H in CPC 335, C-H in c1conn1 511; ΔH 841 - 846 = -5 kJ/mol

CP(C)c1ncc(F)[nH]1 + CCl → C + CP(C)c1nc(Cl)c(F)[nH]1; broken H-C in CP(C)c1ncc(F)[nH]1 495, C-Cl in CCl 350; formed H-C in C 438, C-Cl in CP(C)c1nc(Cl)c(F)[nH]1 416; ΔH 845 - 854 = -9 kJ/mol

CP(C)c1ncncn1 + [H][H] → c1ncncn1 + CPC; broken C-P in CP(C)c1ncncn1 346, H-H in [H][H] 435; formed C-H in c1ncncn1 453, P-H in CPC 335; ΔH 781 - 788 = -7 kJ/mol